Calculated isomers of C15H18N5O2P (isolated molecules, 298.15 K, ±1 kcal/mol):

{"isomer": "COc1cnnc2cc(Cc3cnoc3P(C)C)c(NN)cc12", "enthalpy_above_the_lowest_of_these_kcal_per_mol": 81.3}
{"isomer": "C=CCc1ccc(NC(C)=O)c(/C(=N\\c2nnon2)P(C)C)c1", "enthalpy_above_the_lowest_of_these_kcal_per_mol": 72.5}
{"isomer": "Cc1ncnc(COP(C)C)c1N(C)c1nc2ncccc2o1", "enthalpy_above_the_lowest_of_these_kcal_per_mol": 0.0}